**Conformers, computed (gas phase, atoms numbered as in the SMILES, hydrogens last, ±0.1 kcal/mol)**

O=C1CC[C@@H]([N+](=O)[O-])C[C@@H]1O:

{"conformer": "1", "shape": "C4-C5-N6-O7 -110°; C9-C10-O11-H20 -126°; hydrogen bond O11-H···O1 2.03 Å", "energy_above_the_lowest_kcal_per_mol": 0.00}
{"conformer": "2", "shape": "C4-C5-N6-O7 80°; C9-C10-O11-H20 -130°; hydrogen bond O11-H···O1 2.05 Å", "energy_above_the_lowest_kcal_per_mol": 2.57}
{"conformer": "3", "shape": "C4-C5-N6-O7 66°; C9-C10-O11-H20 170°", "energy_above_the_lowest_kcal_per_mol": 2.76}
{"conformer": "4", "shape": "C4-C5-N6-O7 55°; C9-C10-O11-H20 -180°", "energy_above_the_lowest_kcal_per_mol": 4.91}

O=C1CC[C@@H]([N+](=O)[O-])C[C@H]1O:

{"conformer": "1", "shape": "C4-C5-N6-O7 -122°; C9-C10-O11-H20 126°; hydrogen bond O11-H···O1 2.04 Å", "energy_above_the_lowest_kcal_per_mol": 0.00}
{"conformer": "2", "shape": "C4-C5-N6-O7 33°; C9-C10-O11-H20 132°; hydrogen bond O11-H···O1 2.05 Å", "energy_above_the_lowest_kcal_per_mol": 2.85}
{"conformer": "3", "shape": "C4-C5-N6-O7 -179°; C9-C10-O11-H20 -176°", "energy_above_the_lowest_kcal_per_mol": 4.06}
{"conformer": "4", "shape": "C4-C5-N6-O7 -69°; C9-C10-O11-H20 21°; hydrogen bond O11-H···O8 1.86 Å", "energy_above_the_lowest_kcal_per_mol": 4.53}
{"conformer": "5", "shape": "C4-C5-N6-O7 -158°; C9-C10-O11-H20 146°; hydrogen bond O11-H···O1 2.14 Å", "energy_above_the_lowest_kcal_per_mol": 5.29}